# Computed enthalpies of isomers (isolated molecules, 298.15 K)

## C11H20ClNOS (±0.7 kcal/mol)

isomer,relative enthalpy (kcal/mol)
C[C@@H]1CC[C@@H]2S[C@@H](CO)CC[C@@H](Cl)[C@@]12N,0.0
CS[C@@H]1CC[C@@](Cl)(C=O)CCC[C@@H]1CN,15.0
OCC[C@@]1(Cl)CC[C@H]2C[C@@H](NCS)[C@H]2C1,22.3

## C9H10N4OS (±0.2 kcal/mol)

isomer,relative enthalpy (kcal/mol)
N[C@@H](/C=N/O)c1cc(S)c2[nH]cnc2c1,0.0
N[C@@H](/C=N\O)c1cc(S)c2[nH]cnc2c1,0.7

## C13H23N5O2S3Si (±0.3 kcal/mol)

isomer,relative enthalpy (kcal/mol)
CS[C@@]1(/N=N/c2nncs2)NCSC[C@]1(CO[Si](C)(C)C)C(C)=O,0.0
CS[C@@]1(/N=N/c2nncs2)NCSC[C@@]1(CO[Si](C)(C)C)C(C)=O,5.4

## C3H5Cl2NO2 (±0.4 kcal/mol)

isomer,relative enthalpy (kcal/mol)
O=C(NCCl)OCCl,0.0
N[C@@H](Cl)C(=O)OCCl,9.4
O=[N+]([O-])CCC(Cl)Cl,71.8
O=[N+]([O-])[C@@H](Cl)CCCl,73.0